Conformers (calculated, gas phase, atoms numbered as in the SMILES, hydrogens last, machine-learned potential, ±0.4 kJ/mol):

C[Si](C)(C)[C@H](N)O[C@]1(CN)C[C@@H](O)[C@H](C=O)C1:

conformer: shape | energy above the lowest (kJ/mol)
1: C1-Si2-C5-N6 -66°; Si2-C5-N6-H28 176°; Si2-C5-O7-C8 -142°; C5-O7-C8-C9 -62°; O7-C8-C9-N10 -61° | 0.0
2: C1-Si2-C5-N6 58°; Si2-C5-N6-H28 -63°; Si2-C5-O7-C8 -135°; C5-O7-C8-C9 -172°; O7-C8-C9-N10 -63° | 2.1
3: C1-Si2-C5-N6 177°; Si2-C5-N6-H28 -62°; Si2-C5-O7-C8 -136°; C5-O7-C8-C9 -63°; O7-C8-C9-N10 -179°; hydrogen bond O13-H···N10 1.94 Å | 3.9
4: C1-Si2-C5-N6 -64°; Si2-C5-N6-H28 174°; Si2-C5-O7-C8 -170°; C5-O7-C8-C9 51°; O7-C8-C9-N10 166°; hydrogen bond O13-H···N10 1.91 Å | 6.3
5: C1-Si2-C5-N6 61°; Si2-C5-N6-H28 -62°; Si2-C5-O7-C8 -150°; C5-O7-C8-C9 63°; O7-C8-C9-N10 -108°; hydrogen bond O13-H···N10 1.91 Å | 6.7

C[Si](C)(C)[C@H](N)O[C@@]1(CN)C[C@H](O)[C@H](C=O)C1:

1: C1-Si2-C5-N6 178°; Si2-C5-N6-H28 -179°; Si2-C5-O7-C8 -131°; C5-O7-C8-C9 179°; O7-C8-C9-N10 -63°; hydrogen bond O13-H···O16 2.06 Å | 0.0
2: C1-Si2-C5-N6 -59°; Si2-C5-N6-H28 -39°; Si2-C5-O7-C8 -140°; C5-O7-C8-C9 79°; O7-C8-C9-N10 -179°; hydrogen bond N10-H···O16 2.25 Å; hydrogen bond O13-H···N10 1.83 Å | 3.4
3: C1-Si2-C5-N6 61°; Si2-C5-N6-H28 81°; Si2-C5-O7-C8 180°; C5-O7-C8-C9 43°; O7-C8-C9-N10 177°; hydrogen bond N10-H···O16 2.21 Å; hydrogen bond O13-H···N10 1.84 Å | 4.3
4: C1-Si2-C5-N6 -39°; Si2-C5-N6-H28 -62°; Si2-C5-O7-C8 -135°; C5-O7-C8-C9 76°; O7-C8-C9-N10 60°; hydrogen bond O13-H···O16 2.07 Å | 7.2
5: C1-Si2-C5-N6 -65°; Si2-C5-N6-H28 178°; Si2-C5-O7-C8 -133°; C5-O7-C8-C9 -168°; O7-C8-C9-N10 66°; hydrogen bond O13-H···O16 2.07 Å | 8.6

C[Si](C)(C)[C@H](NC(=O)c1ncn[nH]1)Sc1ccccn1:

1: C1-Si2-C5-N6 -149°; Si2-C5-N6-C7 -46°; C5-N6-C7-O8 10°; N6-C7-C9-N10 2°; Si2-C5-S14-C15 -159° | 0.0
2: C1-Si2-C5-N6 -44°; Si2-C5-N6-C7 106°; C5-N6-C7-O8 -1°; N6-C7-C9-N10 1°; Si2-C5-S14-C15 73°; hydrogen bond N6-H···N20 2.13 Å | 5.4
3: C1-Si2-C5-N6 -168°; Si2-C5-N6-C7 101°; C5-N6-C7-O8 -8°; N6-C7-C9-N10 0°; Si2-C5-S14-C15 -164° | 10.5
4: C1-Si2-C5-N6 67°; Si2-C5-N6-C7 106°; C5-N6-C7-O8 1°; N6-C7-C9-N10 1°; Si2-C5-S14-C15 -166° | 11.8